**Geometry (computed, isolated molecules, Å, at the energy minimum)**

**Clc1ccc([C@H](Cl)CCBr)cc1, C9H9BrCl2**

21
Clc1ccc([C@H](Cl)CCBr)cc1 C9H9BrCl2
Cl -0.8945 1.1215 -4.3208
C -0.5615 0.9470 -2.6324
C -1.6141 0.8267 -1.7384
C -1.3364 0.6901 -0.3820
C -0.0236 0.6735 0.0793
C 0.2460 0.4566 1.5405
Cl 1.2979 1.7609 2.1959
C 0.9155 -0.8805 1.8335
C 0.1313 -2.0674 1.3162
Br -1.6143 -2.2171 2.1734
C 1.0195 0.7995 -0.8387
C 0.7584 0.9367 -2.1939
H -2.6322 0.8430 -2.0972
H -2.1526 0.5889 0.3209
H -0.6844 0.5321 2.0964
H 1.0748 -0.9718 2.9075
H 1.8961 -0.8949 1.3504
H 0.6390 -3.0005 1.5346
H -0.0707 -1.9959 0.2517
H 2.0435 0.8121 -0.4899
H 1.5624 1.0396 -2.9071

Rotational constants (GHz): 0.684, 0.271, 0.211

**CCc1ccc(CC(C)=O)s1, C9H12OS**

23
CCc1ccc(CC(C)=O)s1 C9H12OS
C -1.7945 1.4276 -2.5950
C -2.3583 1.4502 -1.1758
C -1.4136 0.8853 -0.1620
C -0.7470 1.5399 0.8335
C 0.0927 0.6856 1.6047
C 0.0544 -0.6149 1.1933
C 0.8212 -1.7854 1.7202
C 1.9028 -2.2821 0.7677
C 2.8275 -1.2471 0.1837
O 2.0075 -3.4600 0.5116
S -1.0116 -0.7934 -0.1515
H -2.5020 1.8636 -3.2987
H -0.8640 1.9910 -2.6466
H -1.5854 0.4071 -2.9134
H -3.3015 0.9017 -1.1486
H -2.5830 2.4757 -0.8807
H -0.8617 2.5991 1.0117
H 0.6982 1.0183 2.4353
H 1.3150 -1.4799 2.6462
H 0.1739 -2.6312 1.9458
H 2.2759 -0.6222 -0.5191
H 3.6477 -1.7406 -0.3274
H 3.2058 -0.5883 0.9654

Rotational constants (GHz): 1.903, 0.535, 0.495

**CS[C@H](C)c1cn[nH]n1, C5H9N3S**

18
CS[C@H](C)c1cn[nH]n1 C5H9N3S
C -1.6065 -0.3863 1.8892
S -0.3869 0.9302 1.7624
C 0.7937 0.1425 0.6244
C 1.9619 1.1036 0.4373
C 0.1462 -0.2116 -0.6697
C -0.4095 0.6121 -1.6632
N -0.8766 -0.1530 -2.6473
N -0.6011 -1.3766 -2.2303
N 0.0065 -1.4804 -1.0578
H -1.1584 -1.2889 2.2989
H -2.0485 -0.6014 0.9190
H -2.3811 -0.0329 2.5651
H 1.1411 -0.7821 1.0862
H 2.7068 0.6589 -0.2204
H 1.6225 2.0373 -0.0104
H 2.4266 1.3312 1.3947
H -0.4982 1.6825 -1.7035
H -0.8385 -2.1851 -2.7747

Rotational constants (GHz): 2.343, 1.011, 0.854

**FC(F)BCC(F)(F)F, C3H4BF5**

13
FC(F)BCC(F)(F)F C3H4BF5
F -0.4227 -1.0191 2.6488
C -1.2023 -0.5082 1.6369
F -1.7543 -1.5762 0.9850
B -0.2176 0.3345 0.7130
C 0.1601 -0.2341 -0.6848
C 1.1126 0.6009 -1.4845
F 2.2706 0.7858 -0.8377
F 1.4071 0.0428 -2.6648
F 0.6050 1.8151 -1.7412
H -2.0221 0.0412 2.1007
H 0.2164 1.3458 1.1527
H -0.7460 -0.3985 -1.2736
H 0.5931 -1.2301 -0.5504

Rotational constants (GHz): 3.310, 0.699, 0.666

**C=CC[C@H](C=C)O/C=C/c1ccc(C#N)cc1, C15H15NO**

32
C=CC[C@H](C=C)O/C=C/c1ccc(C#N)cc1 C15H15NO
C -1.5458 2.9060 3.8635
C -1.5746 1.6493 3.4235
C -2.5649 1.1374 2.4257
C -1.9038 0.6637 1.1332
C -2.9351 0.3027 0.1048
C -3.1696 -0.9279 -0.3406
O -1.0759 -0.4414 1.4888
C -0.0312 -0.7349 0.6859
C 0.2582 -0.2092 -0.5128
C 1.4400 -0.5881 -1.2879
C 1.4477 -0.3558 -2.6687
C 2.5325 -0.7127 -3.4535
C 3.6462 -1.3119 -2.8641
C 4.7751 -1.6811 -3.6657
N 5.6891 -1.9803 -4.3119
C 3.6631 -1.5369 -1.4849
C 2.5764 -1.1707 -0.7102
H -2.2672 3.6377 3.5225
H -0.8061 3.2351 4.5786
H -0.8405 0.9384 3.7829
H -3.1246 0.2925 2.8329
H -3.2829 1.9208 2.1779
H -1.2628 1.4663 0.7523
H -3.5315 1.1353 -0.2516
H -2.5836 -1.7686 0.0023
H -3.9513 -1.1175 -1.0609
H 0.5826 -1.5016 1.1389
H -0.4241 0.4858 -0.9820
H 0.5843 0.1030 -3.1312
H 2.5227 -0.5328 -4.5185
H 4.5346 -1.9833 -1.0284
H 2.6231 -1.3193 0.3594

Rotational constants (GHz): 1.166, 0.166, 0.154

**C=CC[C@H](C=C)O/C=C\c1ccc(C#N)cc1, C15H15NO**

32
C=CC[C@H](C=C)O/C=C\c1ccc(C#N)cc1 C15H15NO
C -1.4792 1.9858 2.2480
C -0.2219 1.6873 2.5672
C 0.9755 2.1880 1.8224
C 1.8475 1.0597 1.2900
C 3.0330 1.5757 0.5385
C 4.2930 1.3625 0.9114
O 0.9995 0.2856 0.4288
C 1.5214 -0.8840 -0.0038
C 0.8402 -1.7647 -0.7519
C -0.5339 -1.6776 -1.2351
C -0.9764 -2.6480 -2.1459
C -2.2652 -2.6328 -2.6499
C -3.1532 -1.6355 -2.2420
C -4.4902 -1.6078 -2.7570
N -5.5712 -1.5846 -3.1734
C -2.7344 -0.6672 -1.3276
C -1.4414 -0.6861 -0.8305
H -2.3116 1.6037 2.8207
H -1.7048 2.6253 1.4042
H -0.0282 1.0397 3.4163
H 0.6620 2.8141 0.9851
H 1.6007 2.7999 2.4765
H 2.1801 0.4238 2.1176
H 2.8087 2.1584 -0.3482
H 5.1234 1.7725 0.3557
H 4.5246 0.7767 1.7919
H 2.5501 -1.0766 0.2761
H 1.3957 -2.6462 -1.0419
H -0.2919 -3.4234 -2.4630
H -2.5901 -3.3847 -3.3540
H -3.4279 0.0975 -1.0080
H -1.1338 0.0628 -0.1185

Rotational constants (GHz): 0.867, 0.218, 0.182